**Calculated acidities of C=Cc1nc(C(C)NO)nnc1C(OCBr)C(C)(CCl)COC (gas phase, 298.15 K, machine-learned potential, ±0.8 kcal/mol)**

ion formed	atom	deprotonation enthalpy (kcal/mol)
C=Cc1nc(C(C)N[O-])nnc1C(OCBr)C(C)(CCl)COC	O	349.2
C=Cc1nc(C(C)[N-]O)nnc1C(OCBr)C(C)(CCl)COC	N	363.6